Deprotonation enthalpy by substituent, calculated (isolated molecules, 298.15 K, ±0.5 kcal/mol)

substituent	molecule	product	deprotonation enthalpy (kcal/mol)
4-cyanophenyl	N#CCNC(=S)Nc1ccc(C#N)cc1	N#CC[N-]C(=S)Nc1ccc(C#N)cc1	315.5
trifluoromethoxy	N#CCNC(=S)NOC(F)(F)F	N#CC[N-]C(=S)NOC(F)(F)F	321.3
chloro	N#CCNC(=S)NCl	N#CC[N-]C(=S)NCl	324.7
hydroxy	N#CCNC(=S)NO	N#CC[N-]C(=S)NO	326.8
H	N#CCNC(N)=S	N#CC[N-]C(N)=S	331.0
isopropyl	CC(C)NC(=S)NCC#N	CC(C)NC(=S)[N-]CC#N	331.7